**Computed conformers of OB(O)Cc1cnon1 (isolated molecules, atoms numbered as in the SMILES, hydrogens last, machine-learned potential, ±0.4 kJ/mol)**

{"conformer": "1", "shape": "H10-O1-B2-O3 -1°; O1-B2-O3-H11 178°; O1-B2-C4-C5 -33°; B2-C4-C5-C6 55°", "relative_energy_kj_per_mol": 0.0}
{"conformer": "2", "shape": "H10-O1-B2-O3 -1°; O1-B2-O3-H11 -2°; O1-B2-C4-C5 156°; B2-C4-C5-C6 55°", "relative_energy_kj_per_mol": 9.7}